Computed reaction enthalpies from bond strengths (gas phase, 298.15 K, bond dissociation enthalpies in kJ/mol, ±1.9 kJ/mol):

COCCN=C=N + F (hydrogen fluoride) → N=C=NCCF + CO (methanol)
Broken: C-O in COCCN=C=N 365, F-H in F (hydrogen fluoride) 570
Formed: C-F in N=C=NCCF 476, O-H in CO (methanol) 438
ΔH = 935 - 914 = 21 kJ/mol